Computed enthalpies of homolysis (isolated molecules, 298.15 K, some bonds left out, from a machine-learned potential, ±0.6 kcal/mol)

CC(C)(C)C(=C(c1nnns1)C(F)F)c1cccc(N)n1

bond  radicals formed                                                   enthalpy of homolysis (kcal/mol)
C-C   [CH3] (methyl radical) + C[C](C)C(=C(c1nnns1)C(F)F)c1cccc(N)n1    70.6
C-C   C[C](C)C (tert-butyl radical) + Nc1cccc([C]=C(c2nnns2)C(F)F)n1    86.4
C-H   CC(C)(C)C(=C([C](F)F)c1nnns1)c1cccc(N)n1 + [H] (hydrogen atom)    88.5
C-C   CC(C)(C)C(=[C]c1nnns1)c1cccc(N)n1 + F[CH]F                        90.1
N-H   CC(C)(C)C(=C(c1nnns1)C(F)F)c1cccc([NH])n1 + [H] (hydrogen atom)   96.7
C-H   [CH2]C(C)(C)C(=C(c1nnns1)C(F)F)c1cccc(N)n1 + [H] (hydrogen atom)  99.9
C-C   CC(C)(C)[C]=C(c1nnns1)C(F)F + Nc1ccc[c]n1                         102.4
C-N   CC(C)(C)C(=C(c1nnns1)C(F)F)c1ccc[c]n1 + [NH2] (amino radical)     106.2
C-F   CC(C)(C)C(=C([CH]F)c1nnns1)c1cccc(N)n1 + [F] (fluorine atom)      106.7
C-H   CC(C)(C)C(=C(c1nnns1)C(F)F)c1c[c]cc(N)n1 + [H] (hydrogen atom)    112.3
C-H   CC(C)(C)C(=C(c1nnns1)C(F)F)c1cc[c]c(N)n1 + [H] (hydrogen atom)    113.4
C-C   CC(C)(C)C(=[C]C(F)F)c1cccc(N)n1 + [c]1nnns1                       114.4
C-H   CC(C)(C)C(=C(c1nnns1)C(F)F)c1[c]ccc(N)n1 + [H] (hydrogen atom)    115.0

CC(C)(C)C(C(C#N)Cc1cnn[nH]1)n1cncn1

bond  radicals formed                                                enthalpy of homolysis (kcal/mol)
C-C   CC(C)(C)C([CH]C#N)n1cncn1 + [CH2]c1cnn[nH]1                    72.0
C-C   CC(C)(C)[CH]n1cncn1 + N#C[CH]Cc1cnn[nH]1                       80.2
C-C   C[C](C)C (tert-butyl radical) + N#CC([CH]n1cncn1)Cc1cnn[nH]1   82.3
C-C   [CH3] (methyl radical) + C[C](C)C(C(C#N)Cc1cnn[nH]1)n1cncn1    86.0
C-H   CC(C)(C)C(C(C#N)[CH]c1cnn[nH]1)n1cncn1 + [H] (hydrogen atom)   91.7
C-H   CC(C)(C)C([C](C#N)Cc1cnn[nH]1)n1cncn1 + [H] (hydrogen atom)    91.8
C-N   CC(C)(C)[CH]C(C#N)Cc1cnn[nH]1 + C1=NC=N[N]1                    96.8
C-H   CC(C)(C)[C](C(C#N)Cc1cnn[nH]1)n1cncn1 + [H] (hydrogen atom)    99.6
C-H   [CH2]C(C)(C)C(C(C#N)Cc1cnn[nH]1)n1cncn1 + [H] (hydrogen atom)  102.2
N-H   CC(C)(C)C(C(C#N)CC1=CN=N[N]1)n1cncn1 + [H] (hydrogen atom)     107.7
C-C   [CH2]C(C#N)C(n1cncn1)C(C)(C)C + [c]1cnn[nH]1                   115.8
C-C   CC(C)(C)C([CH]Cc1cnn[nH]1)n1cncn1 + [C]#N                      116.7
C-H   CC(C)(C)C(C(C#N)Cc1cnn[nH]1)n1[c]ncn1 + [H] (hydrogen atom)    117.8
C-H   CC(C)(C)C(C(C#N)Cc1cnn[nH]1)n1cn[c]n1 + [H] (hydrogen atom)    118.6
C-H   CC(C)(C)C(C(C#N)Cc1[c]nn[nH]1)n1cncn1 + [H] (hydrogen atom)    119.8

CC(C)(C)C(C(F)Cc1cncs1)[Si](C)(C)C

bond  radicals formed                                               enthalpy of homolysis (kcal/mol)
C-C   CC(C)(C)C([CH]F)[Si](C)(C)C + [CH2]c1cncs1                    74.9
C-C   C[C](C)C (tert-butyl radical) + C[Si](C)(C)[CH]C(F)Cc1cncs1   77.3
C-C   [CH3] (methyl radical) + C[C](C)C(C(F)Cc1cncs1)[Si](C)(C)C    80.0
C-Si  CC(C)(C)[CH]C(F)Cc1cncs1 + C[Si](C)C                          83.7
C-C   CC(C)(C)[CH][Si](C)(C)C + F[CH]Cc1cncs1                       84.8
C-H   CC(C)(C)C(C(F)[CH]c1cncs1)[Si](C)(C)C + [H] (hydrogen atom)   88.5
C-Si  C[Si](C)C(C(F)Cc1cncs1)C(C)(C)C + [CH3] (methyl radical)      90.7
C-H   CC(C)(C)[C](C(F)Cc1cncs1)[Si](C)(C)C + [H] (hydrogen atom)    94.0
C-H   CC(C)(C)C([C](F)Cc1cncs1)[Si](C)(C)C + [H] (hydrogen atom)    94.9
C-H   [CH2][Si](C)(C)C(C(F)Cc1cncs1)C(C)(C)C + [H] (hydrogen atom)  100.3
C-H   [CH2]C(C)(C)C(C(F)Cc1cncs1)[Si](C)(C)C + [H] (hydrogen atom)  101.4
C-C   [CH2]C(F)C(C(C)(C)C)[Si](C)(C)C + [c]1cncs1                   110.2
C-F   CC(C)(C)C([CH]Cc1cncs1)[Si](C)(C)C + [F] (fluorine atom)      111.1
C-H   CC(C)(C)C(C(F)Cc1cn[c]s1)[Si](C)(C)C + [H] (hydrogen atom)    111.2
C-H   CC(C)(C)C(C(F)Cc1[c]ncs1)[Si](C)(C)C + [H] (hydrogen atom)    114.3

CC(C)(C)C(C)(C)c1ccc[nH]1

bond  radicals formed                                      enthalpy of homolysis (kcal/mol)
C-C   C[C](C)C (tert-butyl radical) + C[C](C)c1ccc[nH]1    67.0
C-C   C[C](c1ccc[nH]1)C(C)(C)C + [CH3] (methyl radical)    76.0
C-C   [CH3] (methyl radical) + C[C](C)C(C)(C)c1ccc[nH]1    83.6
N-H   CC(C)(C)C(C)(C)C1=CC=C[N]1 + [H] (hydrogen atom)     91.4
C-H   [CH2]C(C)(C)C(C)(C)c1ccc[nH]1 + [H] (hydrogen atom)  100.9
C-H   [CH2]C(C)(c1ccc[nH]1)C(C)(C)C + [H] (hydrogen atom)  102.2
C-C   C[C](C)C(C)(C)C + [c]1ccc[nH]1                       105.8
C-H   CC(C)(C)C(C)(C)c1[c]cc[nH]1 + [H] (hydrogen atom)    118.4
C-H   CC(C)(C)C(C)(C)c1c[c]c[nH]1 + [H] (hydrogen atom)    119.1
C-H   CC(C)(C)C(C)(C)c1cc[c][nH]1 + [H] (hydrogen atom)    119.5

CC(C)(C)C(C)(CC(=O)Oc1ccccc1)c1ncccn1

bond  radicals formed                                                  enthalpy of homolysis (kcal/mol)
C-C   C[C](C)C (tert-butyl radical) + C[C](CC(=O)Oc1ccccc1)c1ncccn1    68.9
C-C   C[C](c1ncccn1)C(C)(C)C + [CH2]C(=O)Oc1ccccc1                     73.6
C-C   CC(C)(C)[C](CC(=O)Oc1ccccc1)c1ncccn1 + [CH3] (methyl radical)    76.8
C-O   CC(C)(C)C(C)(C[C]=O)c1ncccn1 + [O]c1ccccc1 (phenoxy radical)     76.8
C-C   [CH3] (methyl radical) + C[C](C)C(C)(CC(=O)Oc1ccccc1)c1ncccn1    84.3
C-H   CC(C)(C)C(C)([CH]C(=O)Oc1ccccc1)c1ncccn1 + [H] (hydrogen atom)   94.8
C-C   C[C](CC(=O)Oc1ccccc1)C(C)(C)C + [c]1ncccn1                       96.8
C-O   CC(C)(C)C(C)(CC([O])=O)c1ncccn1 + [c]1ccccc1 (phenyl radical)    100.4
C-H   [CH2]C(C)(C)C(C)(CC(=O)Oc1ccccc1)c1ncccn1 + [H] (hydrogen atom)  101.5
C-H   [CH2]C(CC(=O)Oc1ccccc1)(c1ncccn1)C(C)(C)C + [H] (hydrogen atom)  101.7
C-H   CC(C)(C)C(C)(CC(=O)Oc1ccccc1)c1n[c]ccn1 + [H] (hydrogen atom)    106.0
C-H   CC(C)(C)C(C)(CC(=O)Oc1c[c]ccc1)c1ncccn1 + [H] (hydrogen atom)    112.8
C-H   CC(C)(C)C(C)(CC(=O)Oc1cc[c]cc1)c1ncccn1 + [H] (hydrogen atom)    113.3
C-H   CC(C)(C)C(C)(CC(=O)Oc1[c]cccc1)c1ncccn1 + [H] (hydrogen atom)    114.0
C-H   CC(C)(C)C(C)(CC(=O)Oc1ccccc1)c1nc[c]cn1 + [H] (hydrogen atom)    114.6

CC(C)(C)C(CO)c1ccccc1Cl

bond  radicals formed                                       enthalpy of homolysis (kcal/mol)
C-C   C[C](C)C (tert-butyl radical) + OC[CH]c1ccccc1Cl      72.0
C-C   CC(C)(C)[CH]c1ccccc1Cl + [CH2]O                       73.8
C-C   [CH3] (methyl radical) + C[C](C)C(CO)c1ccccc1Cl       84.1
C-O   [CH2]C(c1ccccc1Cl)C(C)(C)C + [OH] (hydroxyl radical)  92.4
C-H   CC(C)(C)C([CH]O)c1ccccc1Cl + [H] (hydrogen atom)      93.7
C-H   CC(C)(C)[C](CO)c1ccccc1Cl + [H] (hydrogen atom)       94.1
C-Cl  CC(C)(C)C(CO)c1[c]cccc1 + [Cl] (chlorine atom)        95.0
C-H   [CH2]C(C)(C)C(CO)c1ccccc1Cl + [H] (hydrogen atom)     101.4
C-C   CC(C)(C)[CH]CO + Clc1[c]cccc1                         101.5
O-H   CC(C)(C)C(C[O])c1ccccc1Cl + [H] (hydrogen atom)       104.3
C-H   CC(C)(C)C(CO)c1[c]cccc1Cl + [H] (hydrogen atom)       110.0
C-H   CC(C)(C)C(CO)c1c[c]ccc1Cl + [H] (hydrogen atom)       112.2
C-H   CC(C)(C)C(CO)c1cc[c]cc1Cl + [H] (hydrogen atom)       112.2
C-H   CC(C)(C)C(CO)c1ccc[c]c1Cl + [H] (hydrogen atom)       112.9

CC(C)(C)C(F)Oc1nnc(F)s1

bond  radicals formed                                    enthalpy of homolysis (kcal/mol)
C-O   CC(C)(C)[CH]F + [O]c1nnc(F)s1                      70.0
C-C   [CH3] (methyl radical) + C[C](C)C(F)Oc1nnc(F)s1    88.7
C-C   C[C](C)C (tert-butyl radical) + F[CH]Oc1nnc(F)s1   94.0
C-O   CC(C)(C)C([O])F + Fc1nn[c]s1                       100.5
C-H   CC(C)(C)[C](F)Oc1nnc(F)s1 + [H] (hydrogen atom)    102.2
C-H   [CH2]C(C)(C)C(F)Oc1nnc(F)s1 + [H] (hydrogen atom)  102.9
C-F   CC(C)(C)[CH]Oc1nnc(F)s1 + [F] (fluorine atom)      117.7
C-F   CC(C)(C)C(F)Oc1nn[c]s1 + [F] (fluorine atom)       122.6